Isomers (calculated, isolated molecules, 298.15 K, ±1.1 kJ/mol)

C12H11F2NO2:

isomer	relative enthalpy (kJ/mol)
O=[N+]([O-])c1ccc(/C=C(\C(F)F)C2CC2)cc1	1
O=[N+]([O-])c1ccc(/C=C(/C(F)F)C2CC2)cc1	0

C13H20OSi:

isomer	relative enthalpy (kJ/mol)
COC/C=C\c1cccc([Si](C)(C)C)c1	5
COC/C=C/c1cccc([Si](C)(C)C)c1	0

C10H19N3O3:

isomer	relative enthalpy (kJ/mol)
O=C(O)[C@@H]1C[C@H](N[C@@H]2CNCCOC2)CN1	11
O=C(O)[C@@H]1C[C@H](N[C@H]2CNCCOC2)CN1	8
O=C(O)[C@@H]1C[C@@H](N[C@@H]2CNCCOC2)CN1	8
O=C(O)[C@@H]1C[C@@H](N[C@H]2CNCCOC2)CN1	0

C18H31ClNO2PS:

isomer	relative enthalpy (kJ/mol)
C[P@@](CC(=O)[C@@H]1CO[C@H]2CSCN[C@H]2C1)[C@@H]1CCCC[C@H](Cl)CC1	30
C[P@@](CC(=O)[C@@H]1CO[C@H]2CSCN[C@H]2C1)[C@H]1CCCC[C@@H](Cl)CC1	19
C[P@@](CC(=O)[C@@H]1CO[C@@H]2CSCN[C@H]2C1)[C@@H]1CCCC[C@@H](Cl)CC1	2
C[P@@](CC(=O)[C@@H]1CO[C@H]2CSCN[C@@H]2C1)[C@H]1CCCC[C@H](Cl)CC1	0

C7H9F3O2:

isomer	relative enthalpy (kJ/mol)
COC(=O)C/C=C\CC(F)(F)F	6
COC(=O)C/C=C/CC(F)(F)F	0

C7H10O4:

isomer	relative enthalpy (kJ/mol)
COC(=O)[C@@H](O)/C=C\[C@H]1CO1	12
COC(=O)[C@@H](O)/C=C\[C@@H]1CO1	8
COC(=O)[C@@H](O)/C=C/[C@@H]1CO1	1
COC(=O)[C@@H](O)/C=C/[C@H]1CO1	0

C4H3NOS:

isomer	relative enthalpy (kJ/mol)
c1nc2c(o1)SC2	185
N#CC(=S)CC=O	102
O=Cc1ccns1	16
O=Cc1cnsc1	12
O=Cc1ccsn1	7
O=Cc1cncs1	3
O=Cc1nccs1	0
O=Cc1cscn1	0

C13H21N5O2S:

isomer	relative enthalpy (kJ/mol)
C[C@@H](CC(N)=O)[C@H]1CC[C@@H](NC(=O)Nc2ncsn2)CC1	7
C[C@@H](CC(N)=O)[C@H]1CC[C@H](NC(=O)Nc2ncsn2)CC1	0